Effects of one substituent (calculated, isolated molecules, 298.15 K, ±1.8 kJ/mol)

**Bond dissociation enthalpy**

substituent: molecule; product; bond dissociation enthalpy (kJ/mol)
fluoro: OC(CF)CCl; [O]C(CF)CCl + [H]; 456
acetamido: CC(=O)NCC(O)CCl; CC(=O)NCC([O])CCl + [H]; 459
dimethylamino: CN(C)CC(O)CCl; CN(C)CC([O])CCl + [H]; 439
acetoxy: CC(=O)OCC(O)CCl; CC(=O)OCC([O])CCl + [H]; 458
hydroxy: OCC(O)CCl; [O]C(CO)CCl + [H]; 453
peroxycarboxy: O=C(CC(O)CCl)OO; [O]C(CCl)CC(=O)OO + [H]; 457
formyl: O=CCC(O)CCl; [O]C(CCl)CC=O + [H]; 456
cyclopropyl: OC(CCl)CC1CC1; [O]C(CCl)CC1CC1 + [H]; 449
vinyl: C=CCC(O)CCl; C=CCC([O])CCl + [H]; 451
methylsulfonyl: CS(=O)(=O)CC(O)CCl; CS(=O)(=O)CC([O])CCl + [H]; 463
hydroxymethyl: OCCC(O)CCl; [O]C(CCl)CCO + [H]; 452
dimethoxyphosphoryl: COP(=O)(CC(O)CCl)OC; COP(=O)(CC([O])CCl)OC + [H]; 464
carbamoyl: NC(=O)CC(O)CCl; NC(=O)CC([O])CCl + [H]; 459
acetyl: CC(=O)CC(O)CCl; CC(=O)CC([O])CCl + [H]; 456
nitrooxy: O=[N+]([O-])OCC(O)CCl; [O]C(CCl)CO[N+](=O)[O-] + [H]; 457
methoxy: COCC(O)CCl; COCC([O])CCl + [H]; 448
sulfooxy: O=S(=O)(O)OCC(O)CCl; [O]C(CCl)COS(=O)(=O)O + [H]; 463
amino: NCC(O)CCl; NCC([O])CCl + [H]; 450
methylthio: CSCC(O)CCl; CSCC([O])CCl + [H]; 448
cyano: N#CCC(O)CCl; N#CCC([O])CCl + [H]; 458
ethynyl: C#CCC(O)CCl; C#CCC([O])CCl + [H]; 456
nitro: O=[N+]([O-])CC(O)CCl; [O]C(CCl)C[N+](=O)[O-] + [H]; 460
methylsulfonyloxy: CS(=O)(=O)OCC(O)CCl; CS(=O)(=O)OCC([O])CCl + [H]; 459
methoxycarbonyl: COC(=O)CC(O)CCl; COC(=O)CC([O])CCl + [H]; 458
chloro: OC(CCl)CCl; [O]C(CCl)CCl + [H]; 458
bromo: OC(CCl)CBr; [O]C(CCl)CBr + [H]; 458
tert-butyl: CC(C)(C)CC(O)CCl; CC(C)(C)CC([O])CCl + [H]; 448
isopropyl: CC(C)CC(O)CCl; CC(C)CC([O])CCl + [H]; 451
aminomethyl: NCCC(O)CCl; NCCC([O])CCl + [H]; 457
ethyl: CCCC(O)CCl; CCCC([O])CCl + [H]; 451
benzyl: OC(CCl)CCc1ccccc1; [O]C(CCl)CCc1ccccc1 + [H]; 454
mercapto: OC(CS)CCl; [O]C(CS)CCl + [H]; 454
carboxy: O=C(O)CC(O)CCl; [O]C(CCl)CC(=O)O + [H]; 458
phenyl: OC(CCl)Cc1ccccc1; [O]C(CCl)Cc1ccccc1 + [H]; 451
methyl: CCC(O)CCl; CCC([O])CCl + [H]; 451
trifluoromethyl: OC(CCl)CC(F)(F)F; [O]C(CCl)CC(F)(F)F + [H]; 457
H: CC(O)CCl; CC([O])CCl + [H]; 452

**Deprotonation enthalpy**

substituent: molecule; product; deprotonation enthalpy (kJ/mol)
amino: CC(N)CC(=O)O; CC(N)[CH-]C(=O)O; 1528
ethyl: CCC(C)CC(=O)O; CCC(C)[CH-]C(=O)O; 1536
methyl: CC(C)CC(=O)O; CC(C)[CH-]C(=O)O; 1543
fluoro: CC(F)CC(=O)O; CC(F)[CH-]C(=O)O; 1501
hydroxymethyl: CC(CO)CC(=O)O; CC([CH-]C(=O)O)CO; 1525
trifluoromethyl: CC(CC(=O)O)C(F)(F)F; CC([CH-]C(=O)O)C(F)(F)F; 1501
acetyl: CC(=O)C(C)CC(=O)O; CC(=O)C(C)[CH-]C(=O)O; 1499
cyclopropyl: CC(CC(=O)O)C1CC1; CC([CH-]C(=O)O)C1CC1; 1541
formyl: CC(C=O)CC(=O)O; CC(C=O)[CH-]C(=O)O; 1496
phenyl: CC(CC(=O)O)c1ccccc1; CC([CH-]C(=O)O)c1ccccc1; 1522
vinyl: C=CC(C)CC(=O)O; C=CC(C)[CH-]C(=O)O; 1530
hydroxy: CC(O)CC(=O)O; CC(O)[CH-]C(=O)O; 1512
methylthio: CSC(C)CC(=O)O; CSC(C)[CH-]C(=O)O; 1499
acetamido: CC(=O)NC(C)CC(=O)O; CC(=O)NC(C)[CH-]C(=O)O; 1487
nitro: CC(CC(=O)O)[N+](=O)[O-]; CC([CH-]C(=O)O)[N+](=O)[O-]; 1472
acetoxy: CC(=O)OC(C)CC(=O)O; CC(=O)OC(C)[CH-]C(=O)O; 1499
carbamoyl: CC(CC(=O)O)C(N)=O; CC([CH-]C(=O)O)C(N)=O; 1480
dimethylamino: CC(CC(=O)O)N(C)C; CC([CH-]C(=O)O)N(C)C; 1533
methoxycarbonyl: COC(=O)C(C)CC(=O)O; COC(=O)C(C)[CH-]C(=O)O; 1519
methoxy: COC(C)CC(=O)O; COC(C)[CH-]C(=O)O; 1523
mercapto: CC(S)CC(=O)O; CC(S)[CH-]C(=O)O; 1504
benzyl: CC(CC(=O)O)Cc1ccccc1; CC([CH-]C(=O)O)Cc1ccccc1; 1524
cyano: CC(C#N)CC(=O)O; CC(C#N)[CH-]C(=O)O; 1486
ethynyl: C#CC(C)CC(=O)O; C#CC(C)[CH-]C(=O)O; 1522
phosphonooxy: CC(CC(=O)O)OP(=O)(O)O; CC([CH-]C(=O)O)OP(=O)(O)O; 1424
carboxy: CC(CC(=O)O)C(=O)O; CC([CH-]C(=O)O)C(=O)O; 1453
H: CCCC(=O)O; CC[CH-]C(=O)O; 1547
isopropyl: CC(C)C(C)CC(=O)O; CC(C)C(C)[CH-]C(=O)O; 1533
peroxycarboxy: CC(CC(=O)O)C(=O)OO; CC([CH-]C(=O)O)C(=O)OO; 1491
methylperoxy: COOC(C)CC(=O)O; COOC(C)[CH-]C(=O)O; 1501
tert-butyl: CC(CC(=O)O)C(C)(C)C; CC([CH-]C(=O)O)C(C)(C)C; 1527
methylsulfonyl: CC(CC(=O)O)S(C)(=O)=O; CC([CH-]C(=O)O)S(C)(=O)=O; 1452
aminomethyl: CC(CN)CC(=O)O; CC([CH-]C(=O)O)CN; 1533

**Hydrogenation of the C#C bond to C=C with [H][H]**

substituent: molecule; product; reaction enthalpy (kJ/mol)
methylthio: CSCC#CCCO; CSCC=CCCO; -164
hydroxymethyl: OCCC#CCCO; OCCC=CCCO; -165
cyclopropyl: OCCC#CCC1CC1; OCCC=CCC1CC1; -161
isopropyl: CC(C)CC#CCCO; CC(C)CC=CCCO; -160
acetyl: CC(=O)CC#CCCO; CC(=O)CC=CCCO; -165
ethyl: CCCC#CCCO; CCCC=CCCO; -161
carboxy: O=C(O)CC#CCCO; O=C(O)CC=CCCO; -167
chloro: OCCC#CCCl; OCCC=CCCl; -174
acetoxy: CC(=O)OCC#CCCO; CC(=O)OCC=CCCO; -171
cyano: N#CCC#CCCO; N#CCC=CCCO; -177
phenyl: OCCC#CCc1ccccc1; OCCC=CCc1ccccc1; -166
aminomethyl: NCCC#CCCO; NCCC=CCCO; -159
nitro: O=[N+]([O-])CC#CCCO; O=[N+]([O-])CC=CCCO; -175
carbamoyl: NC(=O)CC#CCCO; NC(=O)CC=CCCO; -163
acetamido: CC(=O)NCC#CCCO; CC(=O)NCC=CCCO; -171
vinyl: C=CCC#CCCO; C=CCC=CCCO; -161
methylsulfonyl: CS(=O)(=O)CC#CCCO; CS(=O)(=O)CC=CCCO; -169
H: CC#CCCO; CC=CCCO; -161
formyl: O=CCC#CCCO; O=CCC=CCCO; -165
benzyl: OCCC#CCCc1ccccc1; OCCC=CCCc1ccccc1; -155
fluoro: OCCC#CCF; OCCC=CCF; -173
trifluoromethyl: OCCC#CCC(F)(F)F; OCCC=CCC(F)(F)F; -170
methoxycarbonyl: COC(=O)CC#CCCO; COC(=O)CC=CCCO; -167
mercapto: OCCC#CCS; OCCC=CCS; -170
methyl: CCC#CCCO; CCC=CCCO; -161
methoxy: COCC#CCCO; COCC=CCCO; -170
amino: NCC#CCCO; NCC=CCCO; -166
hydroxy: OCC#CCCO; OCC=CCCO; -169
tert-butyl: CC(C)(C)CC#CCCO; CC(C)(C)CC=CCCO; -157
dimethylamino: CN(C)CC#CCCO; CN(C)CC=CCCO; -170
bromo: OCCC#CCBr; OCCC=CCBr; -174